**Geometry, calculated (isolated molecules, Å, at the energy minimum)**

C#CSc1cc(S)ccc1C(=O)O[C@@H]1[C@@H](CN)CCO[C@@H]1C(F)F, C16H17F2NO3S2

Rotational constants (GHz): 0.330, 0.106, 0.102

41
C#CSc1cc(S)ccc1C(=O)O[C@@H]1[C@@H](CN)CCO[C@@H]1C(F)F
H -2.30 -1.96 -0.15
H -1.61 3.74 -2.10
H 0.50 -4.13 -1.41
H 1.47 6.30 -2.23
N 0.37 -3.25 -1.88
O -0.80 -2.70 2.68
H 0.67 -2.02 0.53
F -2.32 -0.72 3.60
C 0.67 1.77 -0.51
C -1.80 -3.51 2.08
C -0.33 -1.59 0.60
C -0.53 2.19 -1.08
H -1.81 -4.43 2.66
H 0.18 -0.96 2.59
C -1.47 -3.78 0.62
C -1.33 -2.46 -0.14
S 0.22 5.87 -2.44
C -0.66 -1.43 2.09
H -2.26 -4.38 0.17
H -0.98 -1.71 -2.13
O 1.76 0.04 0.70
H 5.76 5.16 -0.51
C 0.78 0.44 0.11
C -1.87 -0.53 2.34
H 1.12 -2.64 -1.59
C 1.78 2.64 -0.53
C 4.29 3.47 -0.15
C -0.93 -2.67 -1.61
H -1.38 1.51 -1.06
C 0.44 4.29 -1.69
H -2.70 -0.67 1.66
H -0.54 -4.34 0.57
O -0.33 -0.31 -0.05
C 5.07 4.37 -0.34
H 2.49 4.56 -1.14
H -2.78 -3.04 2.18
C 1.64 3.90 -1.12
S 3.32 2.13 0.19
C -0.66 3.43 -1.67
H -1.69 -3.32 -2.07
F -1.47 0.76 2.24

C#CSc1cc(S)ccc1C(=O)O[C@@H]1[C@@H](CN)CCO[C@H]1C(F)F, C16H17F2NO3S2

Rotational constants (GHz): 0.319, 0.114, 0.098

41
C#CSc1cc(S)ccc1C(=O)O[C@@H]1[C@@H](CN)CCO[C@H]1C(F)F
H -4.58 -1.20 0.23
H -3.83 -1.22 -1.37
C 3.69 2.32 0.33
C 0.11 -3.28 -0.95
F 0.36 -2.67 -2.13
H -2.41 -0.86 1.31
S 1.80 2.95 -1.60
C 2.49 1.96 -0.29
H -3.84 2.30 0.87
C -1.10 -2.68 -0.26
C -1.23 -1.17 -0.44
H -1.82 1.36 0.46
C 3.56 0.38 1.77
C 2.85 4.27 -1.57
C -3.67 -1.46 -0.31
C -2.68 0.84 0.04
H -0.03 -4.34 -1.14
C 4.22 1.54 1.35
H -1.02 -2.91 0.81
H -4.70 1.08 0.25
H 4.20 3.22 0.01
C 0.56 0.38 -0.51
H -1.23 -0.93 -1.50
H 3.98 -0.23 2.56
O -0.06 -0.60 0.17
C 3.54 5.26 -1.65
H 1.86 -0.87 1.46
C -3.43 -2.95 -0.18
H -3.37 -3.23 0.88
C 2.37 0.03 1.16
H 4.15 6.14 -1.71
O -2.22 -3.33 -0.83
C -2.49 -0.66 0.23
H -4.21 -3.53 -0.66
H -2.70 1.06 -1.03
H 5.83 1.11 2.97
S 5.74 2.08 2.06
F 1.22 -3.12 -0.17
N -3.86 1.29 0.77
O 0.13 0.88 -1.52
C 1.82 0.80 0.13

C#CSc1cc(S)ccc1C(=O)O[C@@H]1[C@H](CN)CCO[C@H]1C(F)F, C16H17F2NO3S2

Rotational constants (GHz): 0.333, 0.106, 0.093

41
C#CSc1cc(S)ccc1C(=O)O[C@@H]1[C@H](CN)CCO[C@H]1C(F)F
H 4.22 -4.24 4.92
H 0.94 0.25 -2.04
H -2.68 0.35 -3.82
C -0.76 1.56 -2.23
C -0.41 0.34 2.35
H 0.98 -1.16 6.60
C -2.27 1.49 -2.04
H 1.49 3.09 -2.74
C -0.81 -0.98 -2.33
H -0.52 -1.83 -1.71
H 1.83 -1.84 4.59
C 3.20 -3.12 3.22
H 1.73 3.51 -1.19
C 0.26 -0.38 4.53
H -0.56 1.65 -3.31
C -2.82 0.26 -2.74
H -2.51 1.44 -0.97
H -0.31 2.70 -0.47
C 0.66 -0.56 0.29
H -1.03 0.94 1.71
O -0.22 0.24 -0.34
H -1.29 1.07 4.16
C -0.30 -1.34 -3.72
F -0.50 -0.33 -4.62
C -0.15 2.77 -1.54
H 0.77 -1.55 -3.70
S 0.04 -0.26 6.27
S 2.55 -2.39 1.84
F -0.95 -2.42 -4.19
C 3.74 -3.72 4.12
O -2.22 -0.93 -2.25
C 1.21 -1.23 3.96
C 0.53 -0.51 1.76
H -3.88 0.14 -2.53
H -0.68 3.67 -1.89
C 1.35 -1.30 2.58
H -2.75 2.39 -2.44
C -0.55 0.41 3.72
N 1.29 2.82 -1.78
O 1.47 -1.25 -0.29
C -0.11 0.26 -1.78

CC(=O)O[C@@H]1C[C@H](CO)CC[C@H]1C(C)=O, C11H18O4

Rotational constants (GHz): 0.733, 0.414, 0.290

33
CC(=O)O[C@@H]1C[C@H](CO)CC[C@H]1C(C)=O
H -3.44 1.46 1.25
H -4.17 1.88 -0.33
H 4.42 0.04 2.91
H 0.36 0.71 -1.33
C -1.01 0.54 0.31
C 0.87 0.85 1.97
H -2.13 -1.75 -3.56
H -1.32 -3.13 -2.84
O -0.76 -1.02 -1.45
H 0.09 2.36 0.64
H -0.72 -2.46 -4.38
C 1.85 0.23 0.99
O 3.68 0.48 2.49
H 1.82 -1.16 -0.68
H 0.72 -1.58 0.65
H 2.29 1.03 0.38
H -1.00 1.95 1.95
O 0.78 -0.84 -3.08
H 1.38 1.57 2.60
C 2.98 -0.48 1.70
O -1.90 1.90 -1.44
H 3.66 -0.93 0.96
C -1.16 -2.22 -3.42
C -2.12 1.27 -0.43
C -0.26 -1.29 -2.67
C -0.02 -0.07 -0.66
C -0.29 1.53 1.24
H -3.86 0.18 0.12
C 1.13 -0.75 0.06
H 0.47 0.07 2.62
H 2.58 -1.28 2.33
C -3.49 1.21 0.19
H -1.45 -0.26 0.91

O=CCC(=O)Nc1cncs1, C6H6N2O2S

Rotational constants (GHz): 2.227, 0.588, 0.466

17
O=CCC(=O)Nc1cncs1
C -1.47 1.91 0.42
H 0.55 -3.07 -2.68
C -0.70 2.81 2.26
C 1.17 -2.01 -0.87
C 0.94 -0.87 0.11
H -2.15 1.84 -0.41
O -0.67 -1.52 -2.37
H -0.65 -0.23 -0.97
N -0.09 -0.04 -0.15
O 1.68 -0.74 1.08
H -0.61 3.49 3.09
C -0.43 1.05 0.65
C 0.28 -2.20 -2.06
H 1.17 -2.94 -0.29
S 0.41 1.50 2.08
N -1.62 2.91 1.34
H 2.20 -1.91 -1.24

C=C[C@@H]([SiH3])OC(=O)C[C@@H]1CO1, C7H12O3Si

Rotational constants (GHz): 1.760, 0.464, 0.416

23
C=C[C@@H]([SiH3])OC(=O)C[C@@H]1CO1
Si 1.86 1.30 -1.79
C -1.00 -1.32 0.81
H 1.05 3.95 1.95
O -1.35 -0.17 -1.28
H 1.54 0.08 -2.55
C 0.68 2.98 0.13
H 2.12 2.43 -2.71
H -2.32 -2.52 -0.47
C 0.39 1.77 -0.68
H -1.76 -0.95 1.50
C -0.78 -0.24 -0.22
H 0.78 3.89 -0.45
H -0.59 -3.90 1.72
H -0.49 1.93 -1.31
H -1.79 -4.73 0.60
H -0.09 -1.48 1.38
O -0.41 -3.42 -0.35
H 3.03 1.07 -0.93
C -1.45 -2.60 0.17
C 0.83 3.02 1.45
C -1.15 -3.88 0.79
H 0.75 2.13 2.05
O 0.13 0.66 0.20